Bonds broken and formed, calculated (gas phase, 298.15 K, bond dissociation enthalpies in kcal/mol, machine-learned potential, ±0.6 kcal/mol):

COc1cccc(OP(=O)(O)O)c1 + ClCl -> Cl + COc1ccc(Cl)c(OP(=O)(O)O)c1
Broken: H-C in COc1cccc(OP(=O)(O)O)c1 115.6, Cl-Cl in ClCl 57.8
Formed: H-Cl in Cl 103.0, C-Cl in COc1ccc(Cl)c(OP(=O)(O)O)c1 98.5
ΔH = 173.4 - 201.5 = -28.1 kcal/mol